Computed bonds broken and formed (isolated molecules, 298.15 K, bond dissociation enthalpies in kcal/mol, ±0.5 kcal/mol)

CN(C)CC(O)CS + C (methane) → CCS + CN(C)CCO: ΔH 7.7 kcal/mol
  broken: C-C in CN(C)CC(O)CS 80.1, C-H in C (methane) 104.7
  formed: C-C in CCS 83.7, C-H in CN(C)CCO 93.4